## Conformers (computed, gas phase, atoms numbered as in the SMILES, hydrogens last, machine-learned potential, ±0.4 kJ/mol)

### O=C[C@H](Br)/C=C/CCO

conformer	shape	energy above the lowest (kJ/mol)
1	O1-C2-C3-Br4 135°; C2-C3-C5-C6 -106°; C5-C6-C7-C8 -90°; C6-C7-C8-O9 65°; C7-C8-O9-H18 -63°	0.0
2	O1-C2-C3-Br4 122°; C2-C3-C5-C6 -135°; C5-C6-C7-C8 104°; C6-C7-C8-O9 -65°; C7-C8-O9-H18 55°	2.4
3	O1-C2-C3-Br4 122°; C2-C3-C5-C6 -129°; C5-C6-C7-C8 -118°; C6-C7-C8-O9 -62°; C7-C8-O9-H18 177°	5.1
4	O1-C2-C3-Br4 124°; C2-C3-C5-C6 -125°; C5-C6-C7-C8 -14°; C6-C7-C8-O9 -66°; C7-C8-O9-H18 59°	5.3
5	O1-C2-C3-Br4 122°; C2-C3-C5-C6 -132°; C5-C6-C7-C8 122°; C6-C7-C8-O9 63°; C7-C8-O9-H18 -176°	5.3

### O=C[C@H](Br)/C=C/c1ccc(Cl)cc1

conformer	shape	energy above the lowest (kJ/mol)
1	O1-C2-C3-Br4 119°; C2-C3-C5-C6 -135°; C5-C6-C7-C8 -178°	0.0
2	O1-C2-C3-Br4 -118°; C2-C3-C5-C6 -125°; C5-C6-C7-C8 -168°	0.3
3	O1-C2-C3-Br4 -129°; C2-C3-C5-C6 106°; C5-C6-C7-C8 16°	4.5
4	O1-C2-C3-Br4 -124°; C2-C3-C5-C6 -12°; C5-C6-C7-C8 -16°	4.9
5	O1-C2-C3-Br4 126°; C2-C3-C5-C6 24°; C5-C6-C7-C8 -173°	10.5

### O=C[C@H](Br)/C=C\c1ccccc1

conformer	shape	energy above the lowest (kJ/mol)
1	O1-C2-C3-Br4 120°; C2-C3-C5-C6 -140°; C5-C6-C7-C8 -40°	0.0
2	O1-C2-C3-Br4 -127°; C2-C3-C5-C6 -110°; C5-C6-C7-C8 40°	0.9
3	O1-C2-C3-Br4 -160°; C2-C3-C5-C6 26°; C5-C6-C7-C8 -129°	14.4
4	O1-C2-C3-Br4 -16°; C2-C3-C5-C6 30°; C5-C6-C7-C8 42°	14.6

### O=C[C@H](/C=C/B(O)O)C(F)F

conformer	shape	energy above the lowest (kJ/mol)
1	O1-C2-C3-C4 135°; C2-C3-C4-C5 -29°; C4-C5-B6-O7 -5°; C5-B6-O7-H16 179°; C5-B6-O8-H17 -1°	0.0
2	O1-C2-C3-C4 -109°; C2-C3-C4-C5 114°; C4-C5-B6-O7 0°; C5-B6-O7-H16 180°; C5-B6-O8-H17 0°	1.5
3	O1-C2-C3-C4 111°; C2-C3-C4-C5 -117°; C4-C5-B6-O7 -1°; C5-B6-O7-H16 180°; C5-B6-O8-H17 0°	2.0